**Computed conformers (gas phase, atoms numbered as in the SMILES, hydrogens last, ±0.4 kJ/mol)**

Cc1cc(N)nn1[C@@H](CC(C)(C)C)C(C)(C)C:

conformer,shape,relative energy (kJ/mol)
1,C3-C4-N5-H22 -42°; N6-N7-C8-C9 -54°; N7-C8-C9-C10 -74°; C8-C9-C10-C11 63°; N7-C8-C14-C15 -79°,0.00
2,C3-C4-N5-H22 167°; N6-N7-C8-C9 -55°; N7-C8-C9-C10 -73°; C8-C9-C10-C11 -59°; N7-C8-C14-C15 160°,0.01
3,C3-C4-N5-H22 -42°; N6-N7-C8-C9 -55°; N7-C8-C9-C10 -71°; C8-C9-C10-C11 -173°; N7-C8-C14-C15 159°,0.22
4,C3-C4-N5-H22 42°; N6-N7-C8-C9 133°; N7-C8-C9-C10 -76°; C8-C9-C10-C11 59°; N7-C8-C14-C15 -75°,15.95
5,C3-C4-N5-H22 -167°; N6-N7-C8-C9 132°; N7-C8-C9-C10 -73°; C8-C9-C10-C11 -179°; N7-C8-C14-C15 -75°,16.34

Cc1cc(/N=C(/CCO)c2cc(Sc3nnno3)ns2)c[nH]1:

conformer,shape,relative energy (kJ/mol)
1,C3-C4-N5-C6 117°; N5-C6-C7-C8 4°; C6-C7-C8-O9 -63°; C7-C8-O9-H31 67°; N5-C6-C10-C11 -33°; hydrogen bond O9-H···N5 2.14 Å,0.00
2,C3-C4-N5-C6 50°; N5-C6-C7-C8 7°; C6-C7-C8-O9 -64°; C7-C8-O9-H31 65°; N5-C6-C10-C11 38°; hydrogen bond O9-H···N5 2.11 Å,1.46
3,C3-C4-N5-C6 -158°; N5-C6-C7-C8 5°; C6-C7-C8-O9 -64°; C7-C8-O9-H31 65°; N5-C6-C10-C11 -102°; hydrogen bond O9-H···N5 2.13 Å,2.82
4,C3-C4-N5-C6 140°; N5-C6-C7-C8 -79°; C6-C7-C8-O9 -62°; C7-C8-O9-H31 169°; N5-C6-C10-C11 -48°,8.45
5,C3-C4-N5-C6 40°; N5-C6-C7-C8 -4°; C6-C7-C8-O9 64°; C7-C8-O9-H31 -66°; N5-C6-C10-C11 44°; hydrogen bond O9-H···N5 2.14 Å,12.26

Cc1cc(/N=C(\[N+](=O)[O-])[C@@](Cl)(Oc2nnon2)N(C)C)c[nH]1:

conformer,shape,relative energy (kJ/mol)
1,C3-C4-N5-C6 3°; N5-C6-N7-O8 77°; N5-C6-C10-Cl11 5°; C6-C10-O12-C13 -57°; C10-O12-C13-N14 -175°,0.00
2,C3-C4-N5-C6 174°; N5-C6-N7-O8 -98°; N5-C6-C10-Cl11 5°; C6-C10-O12-C13 -57°; C10-O12-C13-N14 -175°,5.48
3,C3-C4-N5-C6 3°; N5-C6-N7-O8 85°; N5-C6-C10-Cl11 -128°; C6-C10-O12-C13 -58°; C10-O12-C13-N14 173°,9.72
4,C3-C4-N5-C6 169°; N5-C6-N7-O8 87°; N5-C6-C10-Cl11 -179°; C6-C10-O12-C13 59°; C10-O12-C13-N14 73°,17.30
5,C3-C4-N5-C6 170°; N5-C6-N7-O8 98°; N5-C6-C10-Cl11 132°; C6-C10-O12-C13 56°; C10-O12-C13-N14 -170°,18.92

Cc1cc(/N=N/c2cccnc2B(O)O)cc(C(C)(C)C)c1C=O:

conformer,shape,relative energy (kJ/mol)
1,C3-C4-N5-N6 160°; N5-N6-C7-C8 -5°; N11-C12-B13-O14 178°; C12-B13-O14-H32 0°; C12-B13-O15-H33 0°; hydrogen bond O14-H···N6 1.96 Å; hydrogen bond O15-H···N11 2.18 Å,0.00
2,C3-C4-N5-N6 -173°; N5-N6-C7-C8 -2°; N11-C12-B13-O14 -179°; C12-B13-O14-H32 0°; C12-B13-O15-H33 0°; hydrogen bond O14-H···N6 1.96 Å; hydrogen bond O15-H···N11 2.17 Å,0.80
3,C3-C4-N5-N6 -8°; N5-N6-C7-C8 24°; N11-C12-B13-O14 3°; C12-B13-O14-H32 -1°; C12-B13-O15-H33 179°; hydrogen bond O14-H···N11 2.11 Å,16.70
4,C3-C4-N5-N6 1°; N5-N6-C7-C8 -134°; N11-C12-B13-O14 16°; C12-B13-O14-H32 -3°; C12-B13-O15-H33 174°; hydrogen bond O14-H···N11 2.17 Å,20.15
5,C3-C4-N5-N6 -6°; N5-N6-C7-C8 134°; N11-C12-B13-O14 -14°; C12-B13-O14-H32 3°; C12-B13-O15-H33 -174°; hydrogen bond O14-H···N11 2.16 Å,23.00

Cc1cc(/N=N\c2cccnc2B(O)O)cc(C(C)(C)C)c1C=O:

conformer,shape,relative energy (kJ/mol)
1,C3-C4-N5-N6 55°; N5-N6-C7-C8 51°; N11-C12-B13-O14 172°; C12-B13-O14-H32 -2°; C12-B13-O15-H33 2°; hydrogen bond O14-H···N6 2.02 Å; hydrogen bond O15-H···N11 2.20 Å,0.00
2,C3-C4-N5-N6 128°; N5-N6-C7-C8 -71°; N11-C12-B13-O14 -9°; C12-B13-O14-H32 1°; C12-B13-O15-H33 -179°; hydrogen bond O14-H···N11 2.19 Å,2.17
3,C3-C4-N5-N6 124°; N5-N6-C7-C8 114°; N11-C12-B13-O14 -14°; C12-B13-O14-H32 3°; C12-B13-O15-H33 -1°; hydrogen bond O14-H···N11 2.19 Å,6.69

Cc1cc(NC(=O)[C@@H](F)C(F)(F)F)cc(OC(=O)[C@@H]2CC[C@@H]2N)c1:

conformer,shape,relative energy (kJ/mol)
1,C3-C4-N5-C6 -178°; C4-N5-C6-O7 -1°; N5-C6-C8-F9 -13°; C6-C8-C10-F11 -58°; C14-C15-O16-C17 -75°,0.00
2,C3-C4-N5-C6 2°; C4-N5-C6-O7 0°; N5-C6-C8-F9 -13°; C6-C8-C10-F11 -177°; C14-C15-O16-C17 118°,0.99
3,C3-C4-N5-C6 1°; C4-N5-C6-O7 0°; N5-C6-C8-F9 -12°; C6-C8-C10-F11 -176°; C14-C15-O16-C17 63°,3.07
4,C3-C4-N5-C6 3°; C4-N5-C6-O7 0°; N5-C6-C8-F9 -14°; C6-C8-C10-F11 63°; C14-C15-O16-C17 -104°,3.18
5,C3-C4-N5-C6 -180°; C4-N5-C6-O7 1°; N5-C6-C8-F9 -13°; C6-C8-C10-F11 63°; C14-C15-O16-C17 -132°,4.06